## Computed isomers (isolated molecules, 298.15 K)

### C8H8ClNO2 (±0.02 eV)

| isomer | ΔH relative to the lowest isomer listed (eV) |
| --- | --- |
| O=C(O)C[C@@H](Cl)c1ccncc1 | 0.000 |
| O=C(O)[C@@H](CCl)c1ccncc1 | 0.051 |
| C[C@@H](Cl)c1ccc([N+](=O)[O-])cc1 | 2.950 |
| O=[N+]([O-])c1ccc(CCCl)cc1 | 3.000 |
| O=N[C@@H](CCl)Oc1ccccc1 | 3.216 |

### C5H13NO2Si (±0.018 eV)

| isomer | ΔH relative to the lowest isomer listed (eV) |
| --- | --- |
| CC(=O)CO[SiH2]N(C)C | 0.000 |
| CC(=O)OC[C@@H]([SiH3])CN | 1.118 |
| CN(C)C[C@@H]([SiH3])C(=O)O | 1.166 |
| CN(C)[C@@H](C[SiH3])C(=O)O | 1.227 |
| CN(C)COC(=O)C[SiH3] | 1.388 |
| C[Si](C)(C)CC[N+](=O)[O-] | 2.499 |

### C8H11NO2 (±0.009 eV)

| isomer | ΔH relative to the lowest isomer listed (eV) |
| --- | --- |
| C=CO[C@@H](/C=C\CO)CC#N | 0.000 |
| C=CO[C@@H](/C=C/CO)CC#N | 0.020 |

### C5H10O2Si (±0.008 eV)

| isomer | ΔH relative to the lowest isomer listed (eV) |
| --- | --- |
| O=C(O)C/C=C/C[SiH3] | 0.000 |
| O=C(O)C/C=C\C[SiH3] | 0.033 |

### C16H12N6 (±0.04 eV)

| isomer | ΔH relative to the lowest isomer listed (eV) |
| --- | --- |
| c1cc(NCc2cnncn2)c2cc3ncncc3cc2c1 | 0.000 |
| C[C@@H](c1cnnnc1)c1ccnc2ccc3cncnc3c12 | 0.471 |

### C12H14O2 (±0.03 eV)

| isomer | ΔH relative to the lowest isomer listed (eV) |
| --- | --- |
| C[C@@H]1C[C@@H](Cc2ccccc2)OC1=O | 0.000 |
| C[C@@H]1C[C@H](Cc2ccccc2)C(=O)O1 | 0.002 |
| CC[C@@H]1C[C@H](c2ccccc2)C(=O)O1 | 0.105 |
| CC[C@@H]1C[C@H](c2ccccc2)OC1=O | 0.111 |
| O=C1CC[C@@H](c2ccccc2)C[C@H]1O | 0.381 |
| O=C1CC[C@@H](O)C[C@@H]1c1ccccc1 | 0.502 |
| O=C1[C@@H](Cc2ccccc2)CC[C@@H]1O | 0.567 |
| O=C1[C@@H](CO)CC[C@@H]1c1ccccc1 | 0.629 |

### C6H10Cl2 (±0.008 eV)

| isomer | ΔH relative to the lowest isomer listed (eV) |
| --- | --- |
| Cl[C@H]1CC[C@H](Cl)CC1 | 0.000 |
| Cl[C@H]1CC[C@@H](Cl)CC1 | 0.028 |

### C3H6N2O2S (±0.008 eV)

| isomer | ΔH relative to the lowest isomer listed (eV) |
| --- | --- |
| C/N=C(/CS)[N+](=O)[O-] | 0.000 |
| C/N=C(\CS)[N+](=O)[O-] | 0.064 |